# Heats of reaction (calculated, gas phase, 298.15 K, ±0.7 kcal/mol)

reaction: type | heat of reaction (kcal/mol)
- N#CC1CCN(Cc2ccccc2)C(=O)C1 + chlorine, ClCl ⇌ N#CC1(Cl)CCN(Cc2ccccc2)C(=O)C1 + hydrogen chloride, Cl: chlorination of a saturated carbon | -26.3
- N#CC1CCN(Cc2ccccc2)C(=O)C1 + nitric acid, O[N+](=O)[O-] ⇌ N#CC1CCN(Cc2ccc([N+](=O)[O-])cc2)C(=O)C1 + water, O: nitration of the aromatic ring with nitric acid | -30.3
- N#CC1CCN(Cc2ccccc2)C(=O)C1 + water, O ⇌ NC(=O)C1CCN(Cc2ccccc2)C(=O)C1: addition of water to the C≡N bond | -18.2
- N#CC1CCN(Cc2ccccc2)C(=O)C1 + methane, C ⇌ CN1CCC(C#N)CC1=O + toluene, Cc1ccccc1: exchange of groups with methane | 5.0
- N#CC1CCN(Cl)C(=O)C1 + chlorine, ClCl ⇌ N#CC1CC(=O)N(Cl)CC1Cl + hydrogen chloride, Cl: chlorination of a saturated carbon | -27.2
- N#CC1CCN(Cl)C(=O)C1 + methane, C ⇌ hydrogen cyanide, C#N + CC1CCN(Cl)C(=O)C1: exchange of groups with methane | 6.2
- N#CC1CCN(Cl)C(=O)C1 + water, O ⇌ NC(=O)C1CCN(Cl)C(=O)C1: addition of water to the C≡N bond | -19.4
- N#CC1CCN(Cl)C(=O)C1 + chlorine, ClCl ⇌ N#CC1CC(=O)N(Cl)C(Cl)C1 + hydrogen chloride, Cl: chlorination of a saturated carbon | -27.1
- N#CC1CCN(F)C(=O)C1 + water, O ⇌ NC(=O)C1CCN(F)C(=O)C1: addition of water to the C≡N bond | -19.8
- N#CC1CCN(F)C(=O)C1 + methane, C ⇌ hydrogen cyanide, C#N + CC1CCN(F)C(=O)C1: exchange of groups with methane | 5.8
- N#CC1CCN(F)C(=O)C1 + chlorine, ClCl ⇌ N#CC1CC(=O)N(F)CC1Cl + hydrogen chloride, Cl: chlorination of a saturated carbon | -26.4
- N#CC1CCN(F)C(=O)C1 + chlorine, ClCl ⇌ N#CC1CC(=O)N(F)C(Cl)C1 + hydrogen chloride, Cl: chlorination of a saturated carbon | -30.0